Computed electron affinities of radicals (gas phase, 298.15 K, ±0.6 kcal/mol)

radical	anion	electron affinity (kcal/mol)
C=CC=C(C#N)C(=O)[CH]c1ccccc1	C=CC=C(C#N)C(=O)[CH-]c1ccccc1	62.3